Isomers (computed, isolated molecules, 298.15 K, ±0.2 kcal/mol)

**C16H15ClO**

isomer,relative enthalpy (kcal/mol)
Cc1ccc(/C=C(\O)Cc2ccc(Cl)cc2)cc1,0.0
Cc1ccc(/C=C(/O)Cc2ccc(Cl)cc2)cc1,2.7

**C6H7BO4**

isomer,relative enthalpy (kcal/mol)
C=C/C=C(/C=O)C(=O)B(O)O,0.0
C=C/C=C(\C=O)C(=O)B(O)O,0.3